# Calculated bond lengths and angles (gas phase, atoms numbered as in the SMILES, hydrogens last)

## CC1(C)CC(/C=N/O)(CCC[C@H]2S[C@@]2(O)/N=C/c2nnno2)C1

bond: length (Å)
C1-C2: 1.520
C2-C3: 1.516
C2-C4: 1.551
C4-C5: 1.558
C5-C6: 1.495
C6=N7: 1.273
N7-O8: 1.398
C5-C9: 1.532
C9-C10: 1.527
C10-C11: 1.523
C11-C12: 1.507
C12-S13: 1.837
S13-C14: 1.845
C14-O15: 1.373
C14-N16: 1.428
N16=C17: 1.269
C17-C18: 1.462
C18:N19: 1.300
N19:N20: 1.374
N20:N21: 1.248
N21:O22: 1.422
C5-C23: 1.554
C23-C2: 1.550
C14-C12: 1.479
O22:C18: 1.319

angle: value (degrees)
C1-C2-C3: 110.8
C1-C2-C4: 112.6
C1-C2-C23: 112.7
C3-C2-C4: 115.2
C3-C2-C23: 115.1
C4-C2-C23: 88.8
C2-C4-C5: 90.2
C4-C5-C6: 111.2
C4-C5-C9: 113.4
C4-C5-C23: 88.5
C6-C5-C9: 110.2
C6-C5-C23: 114.8
C9-C5-C23: 117.1
C5-C6-N7: 121.6

## CC1(C)CC(/C=N/O)(CCC[C@H]2S[C@@]2(O)/N=C\c2nnno2)C1

bond: length (Å)
C1-C2: 1.516
C2-C3: 1.520
C2-C4: 1.551
C4-C5: 1.558
C5-C6: 1.494
C6=N7: 1.273
N7-O8: 1.407
C5-C9: 1.531
C9-C10: 1.529
C10-C11: 1.530
C11-C12: 1.507
C12-S13: 1.832
S13-C14: 1.818
C14-O15: 1.390
C14-N16: 1.432
N16=C17: 1.270
C17-C18: 1.479
C18:N19: 1.300
N19:N20: 1.378
N20:N21: 1.247
N21:O22: 1.422
C5-C23: 1.552
C23-C2: 1.551
C14-C12: 1.482
O22:C18: 1.319

angle: value (degrees)
C1-C2-C3: 110.7
C1-C2-C4: 115.2
C1-C2-C23: 115.0
C3-C2-C4: 112.7
C3-C2-C23: 113.1
C4-C2-C23: 88.7
C2-C4-C5: 90.0
C4-C5-C6: 110.3
C4-C5-C9: 114.2
C4-C5-C23: 88.4
C6-C5-C9: 109.0
C6-C5-C23: 115.3
C9-C5-C23: 118.3
C5-C6-N7: 123.0

## COCS

bond: length (Å)
C1-O2: 1.415
O2-C3: 1.393
C3-S4: 1.821

angle: value (degrees)
C1-O2-C3: 112.9
O2-C3-S4: 115.1